# Computed tautomers (gas phase, 298.15 K, ±2 kJ/mol)

tautomer A,tautomer B,ΔH (A to B) (kJ/mol),ΔG (A to B) (kJ/mol),B at equilibrium (%)
N=C(O)c1ccncc1CN,NCc1cnccc1C(N)=O,-46,-48,>99